Bond dissociation enthalpy by substituent, calculated (gas phase, 298.15 K, machine-learned potential, ±0.02 eV)

| substituent | molecule | product | bond dissociation enthalpy (eV) |
| --- | --- | --- | --- |
| cyano | CCC(N)C#N | CC[C](N)C#N + [H] | 3.610 |
| methyl | CCC(C)N | CC[C](C)N + [H] | 3.960 |
| methoxymethyl | CCC(N)COC | CC[C](N)COC + [H] | 3.977 |
| propargyl | C#CCC(N)CC | C#CC[C](N)CC + [H] | 4.000 |
| hydroxy | CCC(N)O | CC[C](N)O + [H] | 4.066 |

| substituent | molecule | product | bond dissociation enthalpy (eV) |
| --- | --- | --- | --- |
| phenyl | CC(C)(C)c1ccc(-c2ccccc2)s1 | CC(C)(C)c1c[c]c(-c2ccccc2)s1 + [H] | 4.976 |
| acetyl | CC(=O)c1ccc(C(C)(C)C)s1 | CC(=O)c1[c]cc(C(C)(C)C)s1 + [H] | 4.981 |
| cyclopropyl | CC(C)(C)c1ccc(C2CC2)s1 | CC(C)(C)c1c[c]c(C2CC2)s1 + [H] | 4.985 |
| acetamido | CC(=O)Nc1ccc(C(C)(C)C)s1 | CC(=O)Nc1[c]cc(C(C)(C)C)s1 + [H] | 5.021 |
| methoxycarbonyl | COC(=O)c1ccc(C(C)(C)C)s1 | COC(=O)c1[c]cc(C(C)(C)C)s1 + [H] | 5.050 |

| substituent | molecule | product | bond dissociation enthalpy (eV) |
| --- | --- | --- | --- |
| H | 3-ethynylpyridine, C#Cc1cccnc1 | C#Cc1c[c]cnc1 + [H] | 4.913 |
| isopropyl | C#Cc1cccnc1C(C)C | C#Cc1c[c]cnc1C(C)C + [H] | 4.923 |
| 2-hydroxyethyl | C#Cc1cccnc1CCO | C#Cc1c[c]cnc1CCO + [H] | 4.942 |
| azido | C#Cc1cccnc1N=[N+]=[N-] | C#Cc1c[c]cnc1N=[N+]=[N-] + [H] | 4.970 |
| dihydroxyboryl | C#Cc1cccnc1B(O)O | C#Cc1c[c]cnc1B(O)O + [H] | 5.066 |